## Bonds broken and formed, calculated (gas phase, 298.15 K, bond dissociation enthalpies in kJ/mol, from a machine-learned potential, ±2 kJ/mol)

C#CC1OC1c1ccncc1 + ClCl → C#CC1OC1(Cl)c1ccncc1 + Cl: ΔH -122.5 kJ/mol
  broken: C-H in C#CC1OC1c1ccncc1 408.7, Cl-Cl in ClCl 242.0
  formed: C-Cl in C#CC1OC1(Cl)c1ccncc1 342.1, H-Cl in Cl 431.1

C#CCC1OC1C(C)C + ClCl → C#CCC1OC1C(C)CCl + Cl: ΔH -119.1 kJ/mol
  broken: C-H in C#CCC1OC1C(C)C 427.0, Cl-Cl in ClCl 242.0
  formed: C-Cl in C#CCC1OC1C(C)CCl 357.0, H-Cl in Cl 431.1